Computed reaction energies (gas phase, 298.15 K, ±3 kJ/mol):

reaction: type, reaction enthalpy (kJ/mol), Gibbs energy of reaction (kJ/mol)
- COCCC(N)O + C -> CC(N)O + CCOC: exchange of groups with methane, 19, 8
- COCCC(N)O -> COCCC(N)=O + [H][H]: loss of hydrogen from the alcohol, 7, -30
- COCCC(N)O -> COCC=CN + O: loss of water, 54, 6
- COCCC(N)O + ClCl -> COCC(Cl)C(N)O + Cl: chlorination of a saturated carbon, -122, -120
- COCCC(N)O + C -> CCC(N)O + COC: exchange of groups with methane, 32, 24
- COCCC(N)O + ClCl -> COCCC(N)(O)Cl + Cl: chlorination of a saturated carbon, -149, -144
- COc1ccc(C(C)(N)O)cc1 + ClCl -> COc1ccc(C(C)(N)O)c(Cl)c1 + Cl: chlorination of the aromatic ring, -114, -110
- COc1ccc(C(C)(N)O)cc1 + C -> CC + COc1ccc(C(N)O)cc1: exchange of groups with methane, 32, 26
- COc1ccc(C(C)(N)O)cc1 -> C=C(N)c1ccc(OC)cc1 + O: loss of water, 47, -1
- COc1ccc(C(C)(N)O)cc1 + O[N+](=O)[O-] -> COc1ccc(C(C)(N)O)cc1[N+](=O)[O-] + O: nitration of the aromatic ring with nitric acid, -105, -100
- COc1ccc(C(C)(N)O)cc1 + ClCl -> COc1ccc(C(N)(O)CCl)cc1 + Cl: chlorination of a saturated carbon, -125, -121
- COc1ccc(C(C)(N)O)cc1 + ClCl -> CC(N)(O)c1ccc(OCCl)cc1 + Cl: chlorination of a saturated carbon, -124, -121
- COc1ccc(C(C)(N)O)cc1 + O[N+](=O)[O-] -> COc1ccc(C(C)(N)O)c([N+](=O)[O-])c1 + O: nitration of the aromatic ring with nitric acid, -107, -99
- COc1ccc(C(C)(N)O)cc1 + ClCl -> COc1ccc(C(C)(N)O)cc1Cl + Cl: chlorination of the aromatic ring, -114, -111
- COc1ccc(C(N)(O)CC(N)=O)cc1 + C -> COc1ccc(C)cc1 + NC(=O)CC(N)O: exchange of groups with methane, 30, 15
- COc1ccc(C(N)(O)CC(N)=O)cc1 + ClCl -> COc1ccc(C(N)(O)C(Cl)C(N)=O)cc1 + Cl: chlorination of a saturated carbon, -108, -104
- COc1ccc(C(N)(O)CC(N)=O)cc1 + ClCl -> NC(=O)CC(N)(O)c1ccc(OCCl)cc1 + Cl: chlorination of a saturated carbon, -126, -123
- COc1ccc(C(N)(O)CC(N)=O)cc1 -> COc1ccc(C(N)=CC(N)=O)cc1 + O: loss of water, 17, -31
- COc1ccc(C(N)(O)CC(N)=O)cc1 + O[N+](=O)[O-] -> COc1ccc(C(N)(O)CC(N)=O)c([N+](=O)[O-])c1 + O: nitration of the aromatic ring with nitric acid, -111, -101
- COc1ccc(C(N)(O)CC(N)=O)cc1 + ClCl -> COc1ccc(C(N)(O)CC(N)=O)c(Cl)c1 + Cl: chlorination of the aromatic ring, -109, -104
- COc1ccc(C(N)(O)CC(N)=O)cc1 + O -> COc1ccc(C(N)(O)CC(=O)O)cc1 + N: hydrolysis of the C(=O)-N bond, 9, 10
- COc1ccc(C(N)(O)CC(N)=O)cc1 + C -> CC(N)=O + COc1ccc(C(C)(N)O)cc1: exchange of groups with methane, 26, 10
- COc1ccc(C(N)(O)CCCl)cc1 + ClCl -> COc1ccc(C(N)(O)CCCl)cc1Cl + Cl: chlorination of the aromatic ring, -115, -112
- COc1ccc(C(N)(O)CCCl)cc1 + O -> COc1ccc(C(N)(O)CCO)cc1 + Cl: exchange of chlorine for hydroxyl, 17, 22
- COc1ccc(C(N)(O)CCCl)cc1 + C -> CCC(N)(O)c1ccc(OC)cc1 + CCl: exchange of groups with methane, 19, 13
- COc1ccc(C(N)(O)CCCl)cc1 + O[N+](=O)[O-] -> COc1ccc(C(N)(O)CCCl)cc1[N+](=O)[O-] + O: nitration of the aromatic ring with nitric acid, -102, -94
- COc1ccc(C(N)(O)CCCl)cc1 + ClCl -> NC(O)(CCCl)c1ccc(OCCl)cc1 + Cl: chlorination of a saturated carbon, -126, -120
- COc1ccc(C(N)(O)CCCl)cc1 -> C=CC(N)(O)c1ccc(OC)cc1 + Cl: loss of hydrogen chloride, 71, 26
- COc1ccc(C(N)(O)CCCl)cc1 -> COc1ccc(C(N)=CCCl)cc1 + O: loss of water, 39, -10
- COc1ccc(C(N)(O)CCCl)cc1 + ClCl -> COc1ccc(C(N)(O)C(Cl)CCl)cc1 + Cl: chlorination of a saturated carbon, -126, -121
- COc1ccc(C(N)(O)CN(C)C)cc1 + C -> CN(C)CC(N)O + COc1ccc(C)cc1: exchange of groups with methane, 26, 10
- COc1ccc(C(N)(O)CN(C)C)cc1 + O[N+](=O)[O-] -> COc1ccc(C(N)(O)CN(C)C)cc1[N+](=O)[O-] + O: nitration of the aromatic ring with nitric acid, -94, -89
- COc1ccc(C(N)(O)CN(C)C)cc1 + ClCl -> COc1ccc(C(N)(O)C(Cl)N(C)C)cc1 + Cl: chlorination of a saturated carbon, -130, -128
- COc1ccc(C(N)(O)CN(C)C)cc1 + ClCl -> COc1ccc(C(N)(O)CN(C)C)c(Cl)c1 + Cl: chlorination of the aromatic ring, -109, -106
- COc1ccc(C(N)(O)CN(C)C)cc1 + ClCl -> COc1ccc(C(N)(O)CN(C)C)cc1Cl + Cl: chlorination of the aromatic ring, -107, -105
- COc1ccc(C(N)(O)CN(C)C)cc1 + ClCl -> COc1ccc(C(N)(O)CN(C)CCl)cc1 + Cl: chlorination of a saturated carbon, -141, -138
- COc1ccc(C(N)(O)CN(C)C)cc1 + O[N+](=O)[O-] -> COc1ccc(C(N)(O)CN(C)C)c([N+](=O)[O-])c1 + O: nitration of the aromatic ring with nitric acid, -106, -99
- COc1ccc(C(N)(O)CN(C)C)cc1 -> COc1ccc(C(N)=CN(C)C)cc1 + O: loss of water, 40, -11
- COc1ccc(C(N)(O)C[SiH3])cc1 -> COc1ccc(C(N)=C[SiH3])cc1 + O: loss of water, 32, -19
- COc1ccc(C(N)(O)C[SiH3])cc1 + O[N+](=O)[O-] -> COc1ccc(C(N)(O)C[SiH3])cc1[N+](=O)[O-] + O: nitration of the aromatic ring with nitric acid, -104, -98
- COc1ccc(C(N)(O)C[SiH3])cc1 + C -> CC[SiH3] + COc1ccc(C(N)O)cc1: exchange of groups with methane, 35, 22
- COc1ccc(C(N)(O)C[SiH3])cc1 + ClCl -> COc1ccc(C(N)(O)C[SiH3])c(Cl)c1 + Cl: chlorination of the aromatic ring, -115, -111
- COc1ccc(C(N)(O)C[SiH3])cc1 + O[N+](=O)[O-] -> COc1ccc(C(N)(O)C[SiH3])c([N+](=O)[O-])c1 + O: nitration of the aromatic ring with nitric acid, -107, -98
- COc1ccc(C(N)(O)C[SiH3])cc1 + ClCl -> COc1ccc(C(N)(O)C([SiH3])Cl)cc1 + Cl: chlorination of a saturated carbon, -122, -118
- COc1ccc(C(N)(O)C[SiH3])cc1 + C -> COc1ccc(C(C)(N)O)cc1 + C[SiH3]: exchange of groups with methane, 1, -6
- COc1ccc(C(N)(O)C[SiH3])cc1 + ClCl -> COc1ccc(C(N)(O)C[SiH3])cc1Cl + Cl: chlorination of the aromatic ring, -114, -113